Isomers, computed (gas phase, 298.15 K):

C9H7NO5 (±0.2 kcal/mol):

isomer: enthalpy above the lowest of these (kcal/mol)
- O=C(O)[C@H]1C(=O)NC(=O)[C@H]1c1ccco1: 2.1
- O=C(O)[C@H]1C(=O)NC(=O)[C@@H]1c1ccco1: 0.0

C2H5FO3S (±0.3 kcal/mol):

- O=S(=O)(O)CCF: 0.0
- CS(=O)(=O)OCF: 4.2

C16H24N4OS2 (±1 kcal/mol):

- CC(=O)Nc1[nH]ccc1C[C@H]1C[C@H]2NC[C@@H]3SCC[C@]23S[C@H]1N: 5.2
- O/N=C(/CS[C@H]1CCC[C@@]23NCC[C@H]2CCC[C@@H]13)c1nncs1: 66.0
- CS[C@H]1C[C@H](S)[C@@H](NC(=O)N[C@H]2NCCc3ccccc32)[C@@H]1N: 0.0

C13H21F2NO (±0.3 kcal/mol):

- C[C@]1(C(F)F)CCC[C@H]2CCC[C@]2(C(N)=O)C1: 0.7
- C[C@]1(C(F)F)CCC[C@@H]2CCC[C@@]2(C(N)=O)C1: 1.4
- C[C@]1(C(F)F)CCC[C@H]2CCC[C@@]2(C(N)=O)C1: 0.2
- C[C@]1(C(F)F)CCC[C@@H]2CCC[C@]2(C(N)=O)C1: 0.0

C5H6FN (±0.17 kcal/mol):

- C#C[C@H]1C[N@]1CF: 0.0
- C#C[C@H]1C[N@@]1CF: 1.9

C12H17ClN2O (±0.3 kcal/mol):

- Clc1ccc(O[C@H]2CN[C@H]3CCCC[C@H]32)[nH]1: 0.8
- Clc1ccc(O[C@H]2CN[C@@H]3CCCC[C@@H]32)[nH]1: 0.6
- Clc1ccc(O[C@H]2CN[C@H]3CCCC[C@@H]32)[nH]1: 0.2
- Clc1ccc(O[C@H]2CN[C@@H]3CCCC[C@H]32)[nH]1: 0.0